Acidities (calculated, gas phase, 298.15 K, ±2 kJ/mol)

**CC(=O)Nc1cccc(C(=O)NCBr)c1**

| ion formed | atom | deprotonation enthalpy (kJ/mol) |
| --- | --- | --- |
| CC(=O)[N-]c1cccc(C(=O)NCBr)c1 | N | 1415 |
| [CH2-]C(=O)Nc1cccc(C(=O)NCBr)c1 | C | 1497 |

**Nc1cccnc1[N+](=O)[O-]**

| ion formed | atom | deprotonation enthalpy (kJ/mol) |
| --- | --- | --- |
| [NH-]c1cccnc1[N+](=O)[O-] | N | 1441 |

**CC(=O)NCC(=N)C1CO1**

| ion formed | atom | deprotonation enthalpy (kJ/mol) |
| --- | --- | --- |
| CC(=O)[N-]CC(=N)C1CO1 | N | 1466 |
| [CH2-]C(=O)NCC(=N)C1CO1 | C | 1537 |

**NCC(=O)C=CCC(F)(F)F**

| ion formed | atom | deprotonation enthalpy (kJ/mol) |
| --- | --- | --- |
| N[CH-]C(=O)C=CCC(F)(F)F | C | 1464 |
| [NH-]CC(=O)C=CCC(F)(F)F | N | 1567 |

**Oc1cc(-c2ccccc2)ccn1**

| ion formed | atom | deprotonation enthalpy (kJ/mol) |
| --- | --- | --- |
| [O-]c1cc(-c2ccccc2)ccn1 | O | 1446 |

**Oc1nnc(CCOCOc2cccc3cccnc23)o1**

| ion formed | atom | deprotonation enthalpy (kJ/mol) |
| --- | --- | --- |
| [O-]c1nnc(CCOCOc2cccc3cccnc23)o1 | O | 1356 |